Calculated positions (Å), relaxed molecules. Atoms in the order of the SMILES, hydrogens last

## ClC[C@H](Br)c1ccco1

15
ClC[C@H](Br)c1ccco1
Cl 0.88 1.43 -2.30
C -0.77 0.89 -1.88
C -0.69 -0.42 -1.12
Br -2.56 -1.01 -0.88
C 0.00 -0.33 0.17
C 0.95 -1.11 0.76
C 1.23 -0.51 2.02
C 0.44 0.59 2.10
O -0.32 0.71 0.98
H -1.32 0.77 -2.80
H -1.23 1.67 -1.27
H -0.23 -1.19 -1.73
H 1.39 -2.00 0.33
H 1.94 -0.84 2.76
H 0.30 1.34 2.85

Aromatic bonds: C5:C6, C5:O9, C6:C7, C7:C8, C8:O9

Angles: Cl1–C2–C3 109°, C2–C3–Br4 106°, C2–C3–C5 114°, Br4–C3–C5 111°, C3–C5–C6 132°, C3–C5–O9 117°, C6–C5–O9 110°, C5–C6–C7 106°, C6–C7–C8 106°, C7–C8–O9 110°, C5–O9–C8 107°

C3 [C@H]: H12, Br4, C5 anticlockwise seen from C2

## C=C[C@H](OC/C=C\OC(C)=O)c1cccs1

30
C=C[C@H](OC/C=C\OC(C)=O)c1cccs1
C -2.62 2.64 1.93
C -1.31 2.50 1.74
C -0.68 1.22 1.29
O 0.32 0.92 2.26
C 1.04 -0.28 2.01
C 0.13 -1.48 1.98
C 0.04 -2.32 0.96
O 0.89 -2.19 -0.13
C 0.39 -2.58 -1.34
C 1.43 -2.43 -2.40
O -0.74 -2.96 -1.49
C -0.12 1.32 -0.10
C -0.57 0.69 -1.22
C 0.16 1.04 -2.39
C 1.16 1.93 -2.12
S 1.22 2.35 -0.46
H -3.30 1.81 1.79
H -3.05 3.58 2.23
H -0.64 3.34 1.88
H -1.43 0.43 1.27
H 1.60 -0.21 1.08
H 1.74 -0.36 2.83
H -0.51 -1.65 2.83
H -0.64 -3.15 0.91
H 2.30 -3.02 -2.14
H 1.74 -1.39 -2.45
H 1.02 -2.75 -3.35
H -1.40 -0.01 -1.21
H -0.05 0.65 -3.37
H 1.87 2.36 -2.81

Double bonds: C1=C2, C6=C7, C9=O11
Aromatic bonds: C12:C13, C12:S16, C13:C14, C14:C15, C15:S16

Angles: C1–C2–C3 123°, C2–C3–O4 106°, C2–C3–C12 112°, O4–C3–C12 112°, C3–O4–C5 114°, O4–C5–C6 112°, C5–C6–C7 124°, C6–C7–O8 120°, C7–O8–C9 116°, O8–C9–C10 110°, O8–C9–O11 123°, C10–C9–O11 127°, C3–C12–C13 127°, C3–C12–S16 121°, C13–C12–S16 111°, C12–C13–C14 113°, C13–C14–C15 112°, C14–C15–S16 112°, C12–S16–C15 92°

C3 [C@H]: H20, O4, C12 anticlockwise seen from C2
C6=C7 Z: C5 and O8 on the same side